**Deprotonation enthalpies (calculated, isolated molecules, 298.15 K, ±0.02 eV)**

**C=CS(=O)(=O)CCSC**

ion formed: atom; deprotonation enthalpy (eV)
- C=CS(=O)(=O)[CH-]CSC: C; 15.503

**COC(=O)C(O)[N+](=O)[O-]**

- COC(=O)[C-](O)[N+](=O)[O-]: C; 14.636

**CCOC(=O)C(O)C#N**

- CCOC(=O)[C-](O)C#N: C; 14.801
- CCOC(=O)C([O-])C#N: O; 15.222

**C#CO (hydroxyacetylene)**

- C#C[O-]: O; 14.402
- [C-]#CO: C; 16.567

**O=C([SiH3])C=CCO**

- O=C([SiH3])C=CC[O-]: O; 15.601

**CC#CC1OC1C#N**

- CC#CC1O[C-]1C#N: C; 15.971

**OCC1CCN(O)C1**

- [O-]N1CCC(CO)C1: O; 15.470
- [O-]CC1CCN(O)C1: O; 16.147

**ON1CC1C(F)F**

- [O-]N1CC1C(F)F: O; 15.712